Vibrations (calculated, isolated molecules, harmonic)

C(=N/CC1CC1)/C1CC1, C8H13N:

Vibrational wavenumbers, cm⁻¹: 27, 65, 125, 127, 202, 260, 315, 341, 499, 529, 645, 779, 786, 806, 810, 836, 858, 890, 891, 953, 960, 975, 1026, 1053, 1057, 1059, 1083, 1087, 1130, 1137, 1139, 1206, 1207, 1208, 1226, 1236, 1278, 1352, 1388, 1414, 1432, 1458, 1475, 1479, 1512, 1514, 1714, 2992, 3034, 3067, 3147, 3148, 3149, 3152, 3160, 3205, 3236, 3236, 3247, 3250
Zero-point energy: 5.305 eV
Entropy at 298.15 K (vibrations below 60 cm^-1 counted as 60): 397.9 J/(mol K)
Rotational constants (GHz): 5.841, 0.652, 0.648

C(=N\CC1CC1)/C1CC1, C8H13N:

Vibrational wavenumbers, cm⁻¹: 37, 67, 103, 132, 196, 265, 333, 369, 438, 462, 549, 776, 781, 813, 838, 847, 886, 889, 920, 960, 968, 986, 1040, 1050, 1054, 1068, 1075, 1079, 1136, 1139, 1178, 1201, 1206, 1210, 1224, 1239, 1280, 1337, 1349, 1418, 1439, 1474, 1474, 1494, 1513, 1521, 1728, 2957, 2968, 3064, 3140, 3146, 3147, 3151, 3177, 3201, 3227, 3235, 3240, 3248
Zero-point energy: 5.297 eV
Entropy at 298.15 K (vibrations below 60 cm^-1 counted as 60): 401.0 J/(mol K)
Rotational constants (GHz): 4.840, 0.650, 0.610